**Calculated geometry and vibrations (isolated molecules, Å, at the energy minimum)**

COC(=O)n1nnc(N)c1NOCO, C5H9N5O4

Vibrational wavenumbers, cm⁻¹: 40, 77, 83, 98, 130, 133, 149, 167, 184, 279, 296, 315, 327, 373, 379, 410, 480, 517, 582, 597, 651, 689, 748, 754, 783, 798, 843, 852, 996, 1018, 1053, 1077, 1096, 1109, 1139, 1168, 1188, 1226, 1292, 1296, 1303, 1359, 1407, 1426, 1431, 1458, 1488, 1500, 1507, 1514, 1534, 1649, 1702, 1792, 3047, 3074, 3153, 3161, 3196, 3493, 3526, 3648, 3814
Zero-point energy: 109.5 kcal/mol
Entropy at 298.15 K (vibrations below 60 cm^-1 counted as 60): 486.9 J/(mol K)
Rotational constants (GHz): 1.257, 0.449, 0.342

23
C5H9N5O4
C -2.077 1.759 -3.419
O -0.826 1.494 -2.763
C -0.928 0.703 -1.717
O -1.944 0.224 -1.276
N 0.319 0.462 -1.129
N 1.484 0.862 -1.700
N 2.443 0.453 -0.932
C 1.933 -0.240 0.128
N 2.750 -0.825 1.071
C 0.568 -0.266 0.020
N -0.392 -0.834 0.858
O -0.418 -0.078 2.098
C -0.397 -1.012 3.151
O 0.805 -1.718 3.223
H -1.822 2.389 -4.262
H -2.529 0.829 -3.750
H -2.752 2.273 -2.740
H 3.678 -0.433 1.062
H 2.349 -0.856 1.998
H -1.309 -0.691 0.446
H -0.482 -0.413 4.053
H -1.241 -1.696 3.051
H 0.785 -2.385 2.530

COC(=O)n1nnc(/N=C(\C(F)F)[C@H]2N[C@H]2[C@@H](S)[C@H](O)SC)n1, C10H14F2N6O3S2

Vibrational wavenumbers, cm⁻¹: 22, 24, 27, 37, 42, 61, 66, 73, 78, 81, 110, 122, 139, 145, 146, 178, 192, 196, 217, 233, 246, 251, 283, 318, 341, 365, 368, 399, 414, 432, 472, 488, 512, 538, 550, 592, 635, 671, 705, 738, 764, 771, 779, 798, 829, 850, 853, 859, 905, 931, 971, 982, 988, 996, 1020, 1037, 1083, 1098, 1111, 1124, 1145, 1158, 1187, 1189, 1197, 1211, 1218, 1228, 1234, 1263, 1269, 1273, 1289, 1313, 1328, 1355, 1382, 1398, 1408, 1411, 1430, 1436, 1455, 1474, 1485, 1494, 1500, 1507, 1536, 1721, 1855, 2694, 3052, 3064, 3076, 3098, 3118, 3144, 3161, 3163, 3164, 3200, 3200, 3450, 3725
Zero-point energy: 167.1 kcal/mol
Entropy at 298.15 K (vibrations below 60 cm^-1 counted as 60): 703.6 J/(mol K)
Rotational constants (GHz): 0.398, 0.105, 0.092

37
C10H14F2N6O3S2
C 5.137 -3.008 -4.053
O 4.350 -2.439 -2.991
C 3.053 -2.489 -3.213
O 2.477 -2.928 -4.159
N 2.360 -1.909 -2.105
N 2.952 -1.443 -1.000
N 1.998 -1.029 -0.229
C 0.837 -1.246 -0.912
N -0.396 -0.977 -0.343
C -1.316 -0.382 -0.996
C -1.153 0.128 -2.428
F -0.049 0.903 -2.510
F -2.216 0.896 -2.760
C -2.630 -0.170 -0.353
N -2.886 -0.780 0.953
C -2.717 0.669 0.884
C -1.503 1.321 1.491
S -1.137 2.802 0.490
C -1.793 1.669 2.956
O -2.794 2.639 3.090
S -0.230 2.132 3.760
C -0.865 2.381 5.427
N 1.032 -1.804 -2.090
H 4.934 -2.488 -4.984
H 6.166 -2.870 -3.745
H 4.901 -4.062 -4.162
H -1.067 -0.681 -3.150
H -3.474 -0.145 -1.025
H -2.008 -1.199 1.259
H -3.635 1.226 1.017
H -0.650 0.646 1.441
H -0.043 3.172 1.167
H -2.174 0.778 3.458
H -2.535 3.381 2.527
H -1.662 3.118 5.415
H -0.037 2.745 6.030
H -1.227 1.443 5.843

COC(=O)n1nnc(NC(=O)CC(C)C)c1NC(=O)c1nnno1, C11H14N8O5

Vibrational wavenumbers, cm⁻¹: 13, 22, 29, 34, 42, 46, 68, 82, 99, 106, 123, 152, 159, 164, 188, 197, 213, 229, 244, 265, 284, 299, 321, 334, 354, 375, 395, 408, 431, 481, 487, 515, 557, 621, 636, 671, 688, 704, 711, 715, 733, 762, 780, 802, 833, 848, 862, 905, 922, 935, 965, 978, 981, 999, 1003, 1046, 1074, 1091, 1111, 1153, 1165, 1188, 1201, 1206, 1218, 1234, 1254, 1285, 1297, 1315, 1331, 1370, 1379, 1382, 1410, 1412, 1419, 1429, 1482, 1485, 1490, 1498, 1499, 1502, 1507, 1512, 1514, 1522, 1570, 1576, 1694, 1744, 1775, 1839, 3019, 3031, 3035, 3044, 3074, 3106, 3111, 3115, 3116, 3118, 3162, 3198, 3440, 3630
Zero-point energy: 177.5 kcal/mol
Entropy at 298.15 K (vibrations below 60 cm^-1 counted as 60): 675.2 J/(mol K)
Rotational constants (GHz): 0.279, 0.181, 0.117

38
C11H14N8O5
C 0.457 -4.811 3.914
O -0.094 -3.522 3.594
C -0.033 -3.225 2.315
O 0.433 -3.880 1.430
N -0.639 -1.960 2.079
N -1.642 -1.497 2.863
N -2.112 -0.430 2.300
C -1.407 -0.172 1.167
N -1.697 0.950 0.401
C -1.592 0.999 -0.963
O -1.157 0.060 -1.611
C -1.987 2.313 -1.581
C -0.905 3.388 -1.393
C -1.358 4.684 -2.053
C 0.436 2.932 -1.956
C -0.449 -1.137 1.005
N 0.537 -1.278 0.046
C 1.836 -1.490 0.376
O 2.271 -1.657 1.492
C 2.727 -1.492 -0.825
N 2.387 -1.214 -2.044
N 3.566 -1.330 -2.745
N 4.518 -1.650 -2.002
O 4.007 -1.772 -0.684
H -0.074 -5.587 3.369
H 0.316 -4.921 4.981
H 1.511 -4.834 3.654
H -2.187 1.688 0.878
H -2.142 2.129 -2.643
H -2.928 2.661 -1.151
H -0.788 3.569 -0.320
H -0.622 5.472 -1.899
H -1.475 4.540 -3.128
H -2.311 5.026 -1.652
H 0.804 2.034 -1.460
H 0.346 2.706 -3.019
H 1.183 3.715 -1.836
H 0.264 -1.007 -0.897

COC(=O)n1nnc(OCOC2CC2)n1, C7H10N4O4

Vibrational wavenumbers, cm⁻¹: 18, 33, 52, 61, 91, 117, 131, 145, 177, 194, 291, 315, 336, 387, 394, 449, 501, 571, 657, 674, 713, 752, 770, 772, 819, 834, 844, 961, 983, 992, 1010, 1015, 1048, 1076, 1109, 1126, 1143, 1171, 1189, 1200, 1208, 1221, 1234, 1248, 1251, 1288, 1337, 1391, 1407, 1425, 1460, 1462, 1485, 1499, 1505, 1507, 1519, 1605, 1856, 3074, 3082, 3150, 3158, 3161, 3166, 3170, 3196, 3242, 3256
Zero-point energy: 119.6 kcal/mol
Entropy at 298.15 K (vibrations below 60 cm^-1 counted as 60): 505.9 J/(mol K)
Rotational constants (GHz): 1.593, 0.245, 0.233

25
C7H10N4O4
C -5.124 1.612 0.157
O -3.697 1.438 0.156
C -3.159 1.540 -1.044
O -3.706 1.747 -2.082
N -1.747 1.362 -0.947
N -0.977 1.403 -2.032
N 0.238 1.219 -1.617
C 0.152 1.071 -0.265
O 1.189 0.904 0.548
C 2.395 0.449 -0.081
O 2.305 -0.877 -0.455
C 2.268 -1.755 0.641
C 3.562 -2.072 1.327
C 2.895 -3.080 0.417
N -1.078 1.148 0.195
H -5.416 1.539 1.197
H -5.380 2.585 -0.252
H -5.593 0.832 -0.435
H 2.582 1.024 -0.982
H 3.154 0.608 0.682
H 1.366 -1.689 1.234
H 4.446 -1.587 0.941
H 3.550 -2.243 2.391
H 2.428 -3.947 0.857
H 3.346 -3.230 -0.551

COC(=O)n1nnc(S)n1, C3H4N4O2S

Vibrational wavenumbers, cm⁻¹: 47, 89, 132, 145, 179, 203, 256, 295, 343, 374, 521, 556, 663, 741, 770, 838, 942, 988, 1015, 1070, 1189, 1200, 1224, 1235, 1263, 1349, 1404, 1483, 1495, 1500, 1508, 1858, 2718, 3076, 3163, 3198
Zero-point energy: 55.8 kcal/mol
Entropy at 298.15 K (vibrations below 60 cm^-1 counted as 60): 408.1 J/(mol K)
Rotational constants (GHz): 4.251, 0.575, 0.508

14
C3H4N4O2S
C -0.823 2.914 -0.151
O -0.751 1.494 -0.369
C 0.192 0.902 0.336
O 0.964 1.392 1.100
N 0.182 -0.500 0.057
N -0.674 -1.096 -0.774
N -0.374 -2.356 -0.757
C 0.681 -2.484 0.105
S 1.457 -3.994 0.475
N 1.053 -1.337 0.632
H 0.120 3.378 -0.423
H -1.624 3.256 -0.794
H -1.044 3.118 0.892
H 0.642 -4.685 -0.330

COC(=O)n1nnc([Si](C)(C)CS(=O)(=O)N[C@H]2CCCCO2)n1, C11H21N5O5SSi

Vibrational wavenumbers, cm⁻¹: 21, 33, 37, 58, 64, 70, 86, 98, 115, 117, 126, 143, 149, 151, 155, 166, 186, 200, 204, 211, 244, 253, 280, 287, 306, 337, 342, 349, 382, 402, 452, 480, 494, 513, 517, 526, 553, 599, 613, 659, 673, 697, 710, 724, 758, 773, 775, 803, 826, 828, 839, 848, 860, 872, 881, 909, 932, 966, 981, 1010, 1016, 1060, 1071, 1090, 1115, 1121, 1150, 1171, 1186, 1188, 1189, 1205, 1213, 1217, 1218, 1241, 1262, 1287, 1297, 1304, 1305, 1328, 1335, 1365, 1379, 1390, 1391, 1397, 1406, 1407, 1420, 1450, 1455, 1463, 1467, 1471, 1484, 1488, 1490, 1492, 1499, 1500, 1506, 1512, 1845, 2989, 3027, 3035, 3035, 3037, 3038, 3043, 3048, 3073, 3084, 3090, 3106, 3112, 3113, 3119, 3121, 3126, 3138, 3160, 3197, 3531
Zero-point energy: 218.3 kcal/mol
Entropy at 298.15 K (vibrations below 60 cm^-1 counted as 60): 700.6 J/(mol K)
Rotational constants (GHz): 0.324, 0.196, 0.154

44
C11H21N5O5SSi
C 0.162 -3.918 3.135
O -0.238 -2.559 2.887
C 0.652 -1.864 2.206
O 1.714 -2.226 1.800
N 0.162 -0.546 1.982
N -1.080 -0.141 2.279
N -1.159 1.082 1.870
C 0.059 1.409 1.318
Si 0.415 3.033 0.437
C -0.792 4.283 1.090
C 2.185 3.499 0.715
C -0.010 2.745 -1.380
S 1.095 1.778 -2.367
O 2.403 2.324 -2.192
O 0.513 1.650 -3.664
N 1.152 0.271 -1.738
C 0.048 -0.633 -1.883
C 0.511 -2.059 -1.648
C -0.675 -3.017 -1.697
C -1.781 -2.544 -0.761
C -2.120 -1.096 -1.060
O -0.967 -0.269 -0.948
N 0.899 0.389 1.384
H -0.647 -4.349 3.711
H 1.092 -3.936 3.695
H 0.293 -4.443 2.193
H -0.679 5.238 0.575
H -1.817 3.937 0.959
H -0.631 4.452 2.155
H 2.350 3.735 1.767
H 2.448 4.372 0.117
H 2.856 2.692 0.425
H -0.041 3.709 -1.896
H -0.995 2.281 -1.460
H 1.641 0.216 -0.852
H -0.344 -0.516 -2.898
H 1.001 -2.107 -0.671
H 1.256 -2.312 -2.402
H -0.353 -4.028 -1.445
H -1.065 -3.053 -2.719
H -1.459 -2.620 0.281
H -2.676 -3.158 -0.871
H -2.534 -1.007 -2.073
H -2.842 -0.695 -0.353